**Tautomers (calculated, isolated molecules, 298.15 K, from a machine-learned potential, ±2 kJ/mol)**

| tautomer A | tautomer B | ΔH (A to B) (kJ/mol) | ΔG (A to B) (kJ/mol) |
| --- | --- | --- | --- |
| CSC1C=C1N=C(C)O | CSC1C=C1NC(C)=O | -43.4 | -43.0 |
| C=C(O)NC1=CC1SC | CSC1C=C1NC(C)=O | -90.9 | -90.0 |
| N#Cc1ccc(C2=C(N)C2)cc1 | N#Cc1ccc(C2C=C2N)cc1 | 10.6 | 11.7 |
| N#Cc1ccc(C2CC2=N)cc1 | N#Cc1ccc(C2C=C2N)cc1 | 40.4 | 38.6 |